# Reaction enthalpies from bond strengths (computed, gas phase, 298.15 K, bond dissociation enthalpies in kJ/mol, ±1.9 kJ/mol)

COCC(O)(O)CCC#N + C -> CO + COCC(O)CCC#N: ΔH 75.2 kJ/mol
  broken: O-C in COCC(O)(O)CCC#N 415.9, C-H in C 438.0
  formed: O-C in CO 384.1, C-H in COCC(O)CCC#N 394.6

O=CC[SiH3] + S -> O=CS + C[SiH3]: ΔH -8.6 kJ/mol
  broken: C-C in O=CC[SiH3] 344.7, S-H in S 380.5
  formed: C-S in O=CS 309.2, C-H in C[SiH3] 424.6